# Geometry, calculated (gas phase, Å, at the energy minimum)

## N#Cc1nc2ccc(CO)cc2[nH]1, C9H7N3O

Rotational constants (GHz): 2.418, 0.419, 0.360

20
N#Cc1nc2ccc(CO)cc2[nH]1 C9H7N3O
N -2.57 -4.14 2.61
C -2.12 -3.33 1.92
C -1.52 -2.31 1.11
N -1.80 -2.09 -0.14
C -0.98 -1.02 -0.48
C -0.85 -0.35 -1.70
C 0.04 0.70 -1.77
C 0.81 1.09 -0.65
C 1.79 2.23 -0.81
O 2.08 2.90 0.40
C 0.69 0.44 0.56
C -0.21 -0.61 0.62
N -0.58 -1.46 1.64
H -1.45 -0.65 -2.56
H 0.15 1.24 -2.70
H 2.75 1.84 -1.16
H 1.43 2.92 -1.57
H 1.28 3.32 0.70
H 1.29 0.75 1.41
H -0.23 -1.48 2.58

## CO[C@@](O)(CB(O)O)c1ccc(C#N)cc1, C10H12BNO4

Rotational constants (GHz): 0.758, 0.351, 0.289

28
CO[C@@](O)(CB(O)O)c1ccc(C#N)cc1 C10H12BNO4
C 2.07 -1.69 -1.32
O 2.16 -1.00 -0.08
C 0.94 -0.77 0.57
O 0.34 -2.01 0.94
C 1.26 0.05 1.81
B 0.03 0.33 2.77
O 0.05 1.48 3.50
O -1.00 -0.53 2.92
C -0.04 -0.04 -0.33
C -1.33 -0.52 -0.57
C -2.20 0.19 -1.39
C -1.78 1.38 -1.98
C -2.68 2.11 -2.83
N -3.40 2.70 -3.51
C -0.49 1.87 -1.74
C 0.37 1.15 -0.92
H 1.50 -2.62 -1.21
H 1.60 -1.07 -2.08
H 3.09 -1.92 -1.61
H 1.02 -2.50 1.41
H 1.73 0.99 1.52
H 2.03 -0.50 2.37
H -0.72 1.54 4.08
H -0.89 -1.30 2.35
H -1.65 -1.45 -0.13
H -3.19 -0.18 -1.58
H -0.18 2.79 -2.21
H 1.37 1.52 -0.75

## CC(C)(C)CNS(=O)(=O)c1cccc(C(N)=O)c1, C12H18N2O3S

Rotational constants (GHz): 0.613, 0.201, 0.191

36
CC(C)(C)CNS(=O)(=O)c1cccc(C(N)=O)c1 C12H18N2O3S
C 1.41 -1.95 3.16
C 1.23 -2.13 1.66
C 2.51 -2.69 1.05
C 0.08 -3.10 1.38
C 0.96 -0.78 0.99
N -0.30 -0.19 1.45
S -0.51 1.42 1.36
O 0.60 2.03 2.02
O -1.86 1.66 1.76
C -0.38 1.84 -0.35
C 0.84 2.23 -0.87
C 0.94 2.50 -2.24
C -0.17 2.37 -3.06
C -1.40 1.99 -2.52
C -2.57 1.89 -3.46
N -3.80 1.93 -2.89
O -2.40 1.75 -4.66
C -1.51 1.72 -1.16
H 2.27 -1.30 3.37
H 0.53 -1.49 3.61
H 1.58 -2.91 3.64
H 2.77 -3.64 1.51
H 2.40 -2.85 -0.03
H 3.35 -2.00 1.20
H 0.32 -4.09 1.77
H -0.84 -2.78 1.87
H -0.11 -3.19 0.31
H 0.96 -0.90 -0.10
H 1.75 -0.08 1.26
H -1.14 -0.68 1.15
H 1.69 2.34 -0.22
H 1.89 2.81 -2.66
H -0.12 2.56 -4.12
H -4.58 1.97 -3.53
H -3.93 2.32 -1.98
H -2.44 1.41 -0.71

## BrC/C=N\Cc1ccccc1, C9H10BrN

Rotational constants (GHz): 2.059, 0.324, 0.299

21
BrC/C=N\Cc1ccccc1 C9H10BrN
Br -1.06 1.80 3.74
C 0.30 0.96 2.62
C 0.08 -0.52 2.58
N -0.61 -1.17 1.73
C -1.33 -0.43 0.69
C -0.49 -0.30 -0.55
C 0.15 -1.41 -1.10
C 0.92 -1.29 -2.25
C 1.04 -0.05 -2.88
C 0.41 1.06 -2.35
C -0.35 0.94 -1.19
H 1.25 1.20 3.09
H 0.24 1.43 1.65
H 0.58 -1.10 3.35
H -1.65 0.56 1.03
H -2.23 -1.00 0.47
H 0.06 -2.37 -0.60
H 1.41 -2.16 -2.66
H 1.64 0.04 -3.78
H 0.51 2.02 -2.83
H -0.85 1.81 -0.77